Calculated bond dissociation enthalpy by substituent (gas phase, 298.15 K, ±0.02 eV)

substituent	molecule	product	bond dissociation enthalpy (eV)
methylthio	CSc1cccc(CN)c1	CSc1c[c]cc(CN)c1 + [H]	4.864
acetyl	CC(=O)c1cccc(CN)c1	CC(=O)c1c[c]cc(CN)c1 + [H]	4.882
bromo	NCc1cccc(Br)c1	NCc1c[c]cc(Br)c1 + [H]	4.878
benzyl	NCc1cccc(Cc2ccccc2)c1	NCc1c[c]cc(Cc2ccccc2)c1 + [H]	4.870
isopropyl	CC(C)c1cccc(CN)c1	CC(C)c1c[c]cc(CN)c1 + [H]	4.868
cyano	N#Cc1cccc(CN)c1	N#Cc1c[c]cc(CN)c1 + [H]	4.902
phenyl	NCc1cccc(-c2ccccc2)c1	NCc1c[c]cc(-c2ccccc2)c1 + [H]	4.873
nitro	NCc1cccc([N+](=O)[O-])c1	NCc1c[c]cc([N+](=O)[O-])c1 + [H]	4.915
carbamoyl	NCc1cccc(C(N)=O)c1	NCc1c[c]cc(C(N)=O)c1 + [H]	4.889
vinyl	C=Cc1cccc(CN)c1	C=Cc1c[c]cc(CN)c1 + [H]	4.877
H	aminomethylbenzene, NCc1ccccc1	NCc1c[c]ccc1 + [H]	4.876
chloro	NCc1cccc(Cl)c1	NCc1c[c]cc(Cl)c1 + [H]	4.882
ethyl	CCc1cccc(CN)c1	CCc1c[c]cc(CN)c1 + [H]	4.871
acetamido	CC(=O)Nc1cccc(CN)c1	CC(=O)Nc1c[c]cc(CN)c1 + [H]	4.878
methylsulfonyl	CS(=O)(=O)c1cccc(CN)c1	CS(=O)(=O)c1c[c]cc(CN)c1 + [H]	4.896
ethynyl	C#Cc1cccc(CN)c1	C#Cc1c[c]cc(CN)c1 + [H]	4.882
aminomethyl	NCc1cccc(CN)c1	NCc1c[c]cc(CN)c1 + [H]	4.866
carboxy	NCc1cccc(C(=O)O)c1	NCc1c[c]cc(C(=O)O)c1 + [H]	4.889
formyl	NCc1cccc(C=O)c1	NCc1c[c]cc(C=O)c1 + [H]	4.888
methoxy	COc1cccc(CN)c1	COc1c[c]cc(CN)c1 + [H]	4.878
amino	NCc1cccc(N)c1	NCc1c[c]cc(N)c1 + [H]	4.871
tert-butyl	CC(C)(C)c1cccc(CN)c1	CC(C)(C)c1c[c]cc(CN)c1 + [H]	4.866
hydroxy	NCc1cccc(O)c1	NCc1c[c]cc(O)c1 + [H]	4.882
methoxycarbonyl	COC(=O)c1cccc(CN)c1	COC(=O)c1c[c]cc(CN)c1 + [H]	4.884
dimethylamino	CN(C)c1cccc(CN)c1	CN(C)c1c[c]cc(CN)c1 + [H]	4.859
hydroxymethyl	NCc1cccc(CO)c1	NCc1c[c]cc(CO)c1 + [H]	4.873
methyl	Cc1cccc(CN)c1	Cc1c[c]cc(CN)c1 + [H]	4.871
trifluoromethyl	NCc1cccc(C(F)(F)F)c1	NCc1c[c]cc(C(F)(F)F)c1 + [H]	4.900
acetoxy	CC(=O)Oc1cccc(CN)c1	CC(=O)Oc1c[c]cc(CN)c1 + [H]	4.891
mercapto	NCc1cccc(S)c1	NCc1c[c]cc(S)c1 + [H]	4.869
fluoro	NCc1cccc(F)c1	NCc1c[c]cc(F)c1 + [H]	4.895
cyclopropyl	NCc1cccc(C2CC2)c1	NCc1c[c]cc(C2CC2)c1 + [H]	4.873

substituent	molecule	product	bond dissociation enthalpy (eV)
methylthio	CSC1CCN(Br)C1	CS[C]1CCN(Br)C1 + [H]	3.959
carboxy	O=C(O)C1CCN(Br)C1	O=C(O)[C]1CCN(Br)C1 + [H]	3.928
acetoxy	CC(=O)OC1CCN(Br)C1	CC(=O)O[C]1CCN(Br)C1 + [H]	4.282
acetyl	CC(=O)C1CCN(Br)C1	CC(=O)[C]1CCN(Br)C1 + [H]	3.838
methoxy	COC1CCN(Br)C1	CO[C]1CCN(Br)C1 + [H]	4.114
methyl	CC1CCN(Br)C1	C[C]1CCN(Br)C1 + [H]	4.161
hydroxy	OC1CCN(Br)C1	O[C]1CCN(Br)C1 + [H]	4.140
nitro	O=[N+]([O-])C1CCN(Br)C1	O=[N+]([O-])[C]1CCN(Br)C1 + [H]	4.100
trifluoromethyl	FC(F)(F)C1CCN(Br)C1	FC(F)(F)[C]1CCN(Br)C1 + [H]	4.321
cyano	N#CC1CCN(Br)C1	N#C[C]1CCN(Br)C1 + [H]	3.898
acetamido	CC(=O)NC1CCN(Br)C1	CC(=O)N[C]1CCN(Br)C1 + [H]	4.064
H	BrN1CCCC1	BrN1C[CH]CC1 + [H]	4.248
mercapto	SC1CCN(Br)C1	S[C]1CCN(Br)C1 + [H]	3.992
cyclopropyl	BrN1CCC(C2CC2)C1	BrN1CC[C](C2CC2)C1 + [H]	4.097
dimethylamino	CN(C)C1CCN(Br)C1	CN(C)[C]1CCN(Br)C1 + [H]	3.964
formyl	O=CC1CCN(Br)C1	O=C[C]1CCN(Br)C1 + [H]	3.787
isopropyl	CC(C)C1CCN(Br)C1	CC(C)[C]1CCN(Br)C1 + [H]	4.193
amino	NC1CCN(Br)C1	N[C]1CCN(Br)C1 + [H]	3.959
hydroxymethyl	OCC1CCN(Br)C1	OC[C]1CCN(Br)C1 + [H]	4.275
bromo	BrC1CCN(Br)C1	Br[C]1CCN(Br)C1 + [H]	4.189
methoxycarbonyl	COC(=O)C1CCN(Br)C1	COC(=O)[C]1CCN(Br)C1 + [H]	3.938
ethyl	CCC1CCN(Br)C1	CC[C]1CCN(Br)C1 + [H]	4.177
methylsulfonyl	CS(=O)(=O)C1CCN(Br)C1	CS(=O)(=O)[C]1CCN(Br)C1 + [H]	4.264
fluoro	FC1CCN(Br)C1	F[C]1CCN(Br)C1 + [H]	4.303
carbamoyl	NC(=O)C1CCN(Br)C1	NC(=O)[C]1CCN(Br)C1 + [H]	4.032
ethynyl	C#CC1CCN(Br)C1	C#C[C]1CCN(Br)C1 + [H]	3.733
aminomethyl	NCC1CCN(Br)C1	NC[C]1CCN(Br)C1 + [H]	4.187
vinyl	C=CC1CCN(Br)C1	C=C[C]1CCN(Br)C1 + [H]	3.579
benzyl	BrN1CCC(Cc2ccccc2)C1	BrN1CC[C](Cc2ccccc2)C1 + [H]	4.185
phenyl	BrN1CCC(c2ccccc2)C1	BrN1CC[C](c2ccccc2)C1 + [H]	3.673
tert-butyl	CC(C)(C)C1CCN(Br)C1	CC(C)(C)[C]1CCN(Br)C1 + [H]	4.144
chloro	ClC1CCN(Br)C1	Cl[C]1CCN(Br)C1 + [H]	4.166